Conformers of O=C(CCC[C@H](Cl)[C@H]1CC[C@@H]1CCO)c1nnn[nH]1, calculated (gas phase, atoms numbered as in the SMILES, hydrogens last, ±0.4 kJ/mol):

conformer: shape | relative energy (kJ/mol)
1: O1-C2-C3-C4 -20°; C2-C3-C4-C5 -177°; C3-C4-C5-C6 55°; C4-C5-C6-Cl7 -175°; C5-C6-C8-C9 70° | 0.00
2: O1-C2-C3-C4 -72°; C2-C3-C4-C5 -60°; C3-C4-C5-C6 -63°; C4-C5-C6-Cl7 -67°; C5-C6-C8-C9 -63° | 14.82
3: O1-C2-C3-C4 -74°; C2-C3-C4-C5 -62°; C3-C4-C5-C6 -63°; C4-C5-C6-Cl7 -65°; C5-C6-C8-C9 -64° | 14.84
4: O1-C2-C3-C4 -8°; C2-C3-C4-C5 -71°; C3-C4-C5-C6 -175°; C4-C5-C6-Cl7 -63°; C5-C6-C8-C9 66° | 18.13
5: O1-C2-C3-C4 -98°; C2-C3-C4-C5 -178°; C3-C4-C5-C6 -175°; C4-C5-C6-Cl7 -61°; C5-C6-C8-C9 -172° | 18.50